## Conformers (calculated, isolated molecules, atoms numbered as in the SMILES, hydrogens last, ±0.4 kJ/mol)

### O=C(O)c1ccccc1OC/C=C\[C@@H]1CCCCS1

conformer,shape,energy above the lowest (kJ/mol)
1,O1-C2-O3-H20 -1°; O1-C2-C4-C5 149°; C8-C9-O10-C11 -2°; C9-O10-C11-C12 -74°; O10-C11-C12-C13 -29°; C13 on C14 equatorial,0.0
2,O1-C2-O3-H20 -1°; O1-C2-C4-C5 148°; C8-C9-O10-C11 -85°; C9-O10-C11-C12 175°; O10-C11-C12-C13 111°; C13 on C14 equatorial,6.5
3,O1-C2-O3-H20 1°; O1-C2-C4-C5 22°; C8-C9-O10-C11 4°; C9-O10-C11-C12 70°; O10-C11-C12-C13 40°; C13 on C14 axial,8.8
4,O1-C2-O3-H20 0°; O1-C2-C4-C5 -14°; C8-C9-O10-C11 106°; C9-O10-C11-C12 -72°; O10-C11-C12-C13 131°; C13 on C14 equatorial,17.5
5,O1-C2-O3-H20 1°; O1-C2-C4-C5 27°; C8-C9-O10-C11 73°; C9-O10-C11-C12 -172°; O10-C11-C12-C13 133°; C13 on C14 equatorial,19.7

### OB(O)c1nc(O)nnc1O/C=C/n1ccnc1

conformer,shape,energy above the lowest (kJ/mol)
1,H19-O1-B2-O3 180°; O1-B2-O3-H20 -180°; O1-B2-C4-N5 2°; N5-C6-O7-H21 -180°; N9-C10-O11-C12 2°; hydrogen bond O1-H···N5 2.28 Å,0.0
2,H19-O1-B2-O3 0°; O1-B2-O3-H20 180°; O1-B2-C4-N5 -180°; N5-C6-O7-H21 -180°; N9-C10-O11-C12 2°; hydrogen bond O3-H···N5 2.21 Å,2.0
3,H19-O1-B2-O3 180°; O1-B2-O3-H20 -180°; O1-B2-C4-N5 1°; N5-C6-O7-H21 0°; N9-C10-O11-C12 1°,7.1
4,H19-O1-B2-O3 0°; O1-B2-O3-H20 -180°; O1-B2-C4-N5 179°; N5-C6-O7-H21 0°; N9-C10-O11-C12 3°; hydrogen bond O3-H···N5 2.24 Å,11.0

### OB(O)c1nc(O)nnc1O/C=C\n1ccnc1

conformer,shape,energy above the lowest (kJ/mol)
1,H19-O1-B2-O3 0°; O1-B2-O3-H20 -180°; O1-B2-C4-N5 179°; N5-C6-O7-H21 180°; N9-C10-O11-C12 2°; hydrogen bond O3-H···N5 2.20 Å,0.0
2,H19-O1-B2-O3 0°; O1-B2-O3-H20 180°; O1-B2-C4-N5 -179°; N5-C6-O7-H21 0°; N9-C10-O11-C12 1°; hydrogen bond O3-H···N5 2.24 Å,7.9
3,H19-O1-B2-O3 179°; O1-B2-O3-H20 -180°; O1-B2-C4-N5 178°; N5-C6-O7-H21 0°; N9-C10-O11-C12 -10°; hydrogen bond O3-H···N5 2.28 Å,11.0
4,H19-O1-B2-O3 -2°; O1-B2-O3-H20 -1°; O1-B2-C4-N5 120°; N5-C6-O7-H21 180°; N9-C10-O11-C12 4°,27.4
5,H19-O1-B2-O3 -2°; O1-B2-O3-H20 0°; O1-B2-C4-N5 -52°; N5-C6-O7-H21 180°; N9-C10-O11-C12 10°,30.1

### CC(=O)O[C@@H](N)C(=O)NC[SiH3]

conformer,shape,energy above the lowest (kJ/mol)
1,C1-C2-O4-C5 -170°; C2-O4-C5-N6 -69°; O4-C5-N6-H16 -67°; O4-C5-C7-O8 29°; C5-C7-N9-C10 178°; hydrogen bond N6-H···O3 2.25 Å,0.0
2,C1-C2-O4-C5 -174°; C2-O4-C5-N6 151°; O4-C5-N6-H16 108°; O4-C5-C7-O8 -106°; C5-C7-N9-C10 -175°; hydrogen bond N6-H···O8 2.15 Å; hydrogen bond N9-H···O3 2.01 Å,4.7
3,C1-C2-O4-C5 177°; C2-O4-C5-N6 76°; O4-C5-N6-H16 49°; O4-C5-C7-O8 36°; C5-C7-N9-C10 -177°,5.2
4,C1-C2-O4-C5 168°; C2-O4-C5-N6 150°; O4-C5-N6-H16 -70°; O4-C5-C7-O8 27°; C5-C7-N9-C10 -176°,7.9
5,C1-C2-O4-C5 168°; C2-O4-C5-N6 148°; O4-C5-N6-H16 -69°; O4-C5-C7-O8 28°; C5-C7-N9-C10 -175°,8.1

### C(=N/c1cccc2cnncc12)/C1CCCC1

conformer,shape,energy above the lowest (kJ/mol)
1,C1-N2-C3-C4 101°; N2-C1-C13-C14 -128°,0.0
2,C1-N2-C3-C4 98°; N2-C1-C13-C14 114°,0.1
3,C1-N2-C3-C4 -103°; N2-C1-C13-C14 -115°,0.3
4,C1-N2-C3-C4 -92°; N2-C1-C13-C14 -122°,0.5
5,C1-N2-C3-C4 82°; N2-C1-C13-C14 -113°,1.3

### NC[C@@H]1C=C1CCO

conformer,shape,energy above the lowest (kJ/mol)
1,H9-N1-C2-C3 -173°; N1-C2-C3-C4 40°; C4-C5-C6-C7 -100°; C5-C6-C7-O8 -61°; C6-C7-O8-H19 75°; hydrogen bond O8-H···N1 1.89 Å,0.0
2,H9-N1-C2-C3 -89°; N1-C2-C3-C4 135°; C4-C5-C6-C7 143°; C5-C6-C7-O8 72°; C6-C7-O8-H19 -65°; hydrogen bond O8-H···N1 2.10 Å,13.7
3,H9-N1-C2-C3 64°; N1-C2-C3-C4 149°; C4-C5-C6-C7 134°; C5-C6-C7-O8 63°; C6-C7-O8-H19 -61°,23.0
4,H9-N1-C2-C3 -57°; N1-C2-C3-C4 29°; C4-C5-C6-C7 5°; C5-C6-C7-O8 63°; C6-C7-O8-H19 -54°,24.4
5,H9-N1-C2-C3 177°; N1-C2-C3-C4 149°; C4-C5-C6-C7 113°; C5-C6-C7-O8 -64°; C6-C7-O8-H19 56°,24.6